**Geometry and vibrations (computed, isolated molecules, Å, at the energy minimum)**

**CC(=O)[C@@H]1CC[C@@]1(F)CC(=O)[C@@H]1CCCC[C@H](C)CC1, C17H27FO2**

47
CC(=O)[C@@H]1CC[C@@]1(F)CC(=O)[C@@H]1CCCC[C@H](C)CC1 C17H27FO2
C -3.6270 -0.9173 -3.7809
C -3.4100 0.5662 -3.7079
O -3.6581 1.3124 -4.6298
C -2.8417 1.0864 -2.4001
C -2.7716 2.6249 -2.3272
C -1.3152 2.5562 -2.8414
C -1.2880 1.0806 -2.4360
F -0.7116 0.2392 -3.3770
C -0.6190 0.8137 -1.1099
C -0.8323 -0.5906 -0.5695
O -1.6388 -1.3430 -1.0731
C -0.0063 -1.0130 0.6322
C -0.3007 -0.0850 1.8353
C 0.6154 1.1304 2.0449
C 1.7522 0.9268 3.0483
C 2.8775 -0.0395 2.6782
C 2.4791 -1.5228 2.5753
C 3.5085 -2.4075 3.2723
C 2.3224 -1.9963 1.1291
C 1.4637 -1.1342 0.2123
H -2.7345 -1.4371 -3.4370
H -3.8865 -1.2054 -4.7946
H -4.4346 -1.1914 -3.1002
H -3.2803 0.5420 -1.5669
H -3.4763 3.1487 -2.9647
H -2.8431 2.9891 -1.3045
H -1.2879 2.6375 -3.9252
H -0.5661 3.2066 -2.3942
H -0.9841 1.5268 -0.3650
H 0.4522 1.0019 -1.2140
H -0.3749 -2.0127 0.8708
H -0.2954 -0.6832 2.7463
H -1.3329 0.2612 1.7335
H 1.0233 1.4835 1.0954
H 0.0027 1.9508 2.4237
H 1.3149 0.5966 3.9960
H 2.1994 1.9039 3.2453
H 3.6440 0.0581 3.4503
H 3.3545 0.2821 1.7473
H 1.5273 -1.6601 3.0947
H 4.4929 -2.2702 2.8206
H 3.5878 -2.1601 4.3308
H 3.2457 -3.4624 3.1880
H 1.9260 -3.0153 1.1317
H 3.3234 -2.0570 0.6899
H 1.4939 -1.5776 -0.7867
H 1.9099 -0.1434 0.1133

Vibrational wavenumbers, cm⁻¹: 18, 27, 42, 66, 73, 106, 115, 120, 127, 150, 155, 162, 208, 229, 251, 262, 269, 282, 289, 328, 340, 351, 374, 404, 414, 426, 440, 482, 504, 559, 576, 593, 601, 624, 696, 750, 751, 781, 798, 823, 827, 846, 878, 898, 903, 911, 942, 946, 957, 960, 974, 987, 1015, 1022, 1035, 1040, 1065, 1075, 1102, 1114, 1118, 1130, 1136, 1142, 1156, 1174, 1182, 1198, 1203, 1217, 1240, 1249, 1263, 1272, 1280, 1285, 1296, 1300, 1317, 1330, 1341, 1350, 1361, 1364, 1375, 1392, 1394, 1398, 1400, 1406, 1408, 1411, 1419, 1442, 1470, 1474, 1481, 1484, 1487, 1491, 1492, 1496, 1505, 1506, 1511, 1516, 1760, 1770, 3010, 3012, 3016, 3022, 3025, 3031, 3033, 3037, 3039, 3046, 3051, 3057, 3060, 3063, 3073, 3076, 3080, 3082, 3084, 3089, 3101, 3107, 3109, 3123, 3142, 3157, 3168
Zero-point energy: 260.7 kcal/mol
Entropy at 298.15 K (vibrations below 60 cm^-1 counted as 60): 618.5 J/(mol K)
Rotational constants (GHz): 0.831, 0.149, 0.139

**CC(=O)[C@@H]1CC[C@@]2(C(N)=O)CCC[C@@H]2SC1, C12H19NO2S**

35
CC(=O)[C@@H]1CC[C@@]2(C(N)=O)CCC[C@@H]2SC1 C12H19NO2S
C 3.2886 -0.7207 -2.7531
C 2.0436 0.1297 -2.7333
O 1.6620 0.7237 -3.7172
C 1.2914 0.2072 -1.4118
C 0.4012 -1.0492 -1.3320
C -0.1381 -1.4345 0.0431
C -0.9546 -0.3773 0.7937
C -2.1808 -0.0143 -0.0491
N -2.6818 1.2457 0.0664
O -2.7471 -0.8759 -0.6989
C -1.5320 -0.9848 2.1225
C -0.9111 -0.2026 3.2861
C -0.5963 1.1611 2.6817
C -0.0380 0.7624 1.3180
S 0.2986 2.2191 0.2997
C 0.4820 1.5036 -1.3505
H 4.0922 -0.1549 -2.2785
H 3.5698 -0.9453 -3.7773
H 3.1586 -1.6390 -2.1829
H 2.0350 0.1828 -0.6085
H 0.9650 -1.9085 -1.7031
H -0.4333 -0.9110 -2.0223
H -0.7734 -2.3090 -0.0939
H 0.6895 -1.7320 0.6943
H -2.0480 2.0017 0.2810
H -3.4569 1.4489 -0.5425
H -1.3210 -2.0518 2.1734
H -2.6156 -0.8726 2.1333
H 0.0160 -0.6752 3.6148
H -1.5757 -0.1458 4.1462
H 0.1130 1.7470 3.2642
H -1.5091 1.7476 2.5620
H 0.9293 0.2893 1.5030
H -0.4994 1.3525 -1.7993
H 0.9763 2.2821 -1.9292

Vibrational wavenumbers, cm⁻¹: 48, 51, 69, 90, 108, 122, 147, 188, 214, 216, 228, 262, 275, 332, 342, 354, 374, 409, 465, 476, 508, 556, 565, 591, 595, 597, 635, 679, 761, 768, 804, 824, 851, 864, 888, 901, 932, 950, 967, 984, 997, 1006, 1030, 1061, 1075, 1080, 1111, 1116, 1131, 1144, 1187, 1197, 1211, 1226, 1257, 1266, 1282, 1287, 1297, 1317, 1326, 1342, 1350, 1357, 1376, 1380, 1393, 1404, 1413, 1474, 1478, 1481, 1487, 1494, 1498, 1504, 1515, 1632, 1744, 1771, 3020, 3024, 3032, 3036, 3044, 3047, 3053, 3061, 3062, 3084, 3099, 3103, 3110, 3116, 3117, 3119, 3163, 3508, 3662
Zero-point energy: 188.9 kcal/mol
Entropy at 298.15 K (vibrations below 60 cm^-1 counted as 60): 528.4 J/(mol K)
Rotational constants (GHz): 0.786, 0.339, 0.321

**CC(=O)[C@@H]1CC[C@]2(C(N)=O)CCC[C@H]2SC1, C12H19NO2S**

35
CC(=O)[C@@H]1CC[C@]2(C(N)=O)CCC[C@H]2SC1 C12H19NO2S
C -0.2840 -1.5360 -4.1842
C 0.2247 -1.6443 -2.7707
O 1.3549 -2.0079 -2.5246
C -0.7458 -1.2406 -1.6655
C -0.6072 0.2827 -1.4601
C 0.6241 0.7647 -0.6796
C 0.3834 0.9203 0.8245
C -0.7496 1.9468 1.0090
N -1.9445 1.5173 1.4913
O -0.5538 3.1180 0.7358
C 1.5972 1.4766 1.5849
C 1.2761 1.1808 3.0614
C 0.3631 -0.0725 3.0502
C 0.2470 -0.4207 1.5636
S -1.1192 -1.5345 1.1568
C -0.5015 -2.1187 -0.4382
H -0.8173 -0.5982 -4.3362
H -0.9976 -2.3431 -4.3585
H 0.5382 -1.6223 -4.8874
H -1.7594 -1.4128 -2.0356
H -1.5152 0.6393 -0.9736
H -0.6051 0.7485 -2.4478
H 1.4680 0.0876 -0.8377
H 0.9203 1.7419 -1.0615
H -2.6868 2.1953 1.4876
H -2.1800 0.5383 1.4506
H 1.7454 2.5334 1.3799
H 2.4872 0.9308 1.2647
H 2.1781 1.0231 3.6486
H 0.7478 2.0264 3.4998
H -0.6145 0.1548 3.4729
H 0.7786 -0.9075 3.6106
H 1.1412 -0.9860 1.2850
H 0.5681 -2.2875 -0.3210
H -0.9620 -3.0939 -0.5949

Vibrational wavenumbers, cm⁻¹: 44, 58, 66, 103, 116, 128, 132, 179, 208, 234, 236, 253, 289, 314, 327, 352, 364, 390, 477, 485, 522, 535, 549, 585, 613, 624, 637, 688, 742, 760, 774, 802, 810, 855, 895, 914, 925, 942, 965, 976, 1020, 1023, 1031, 1046, 1065, 1094, 1104, 1136, 1155, 1164, 1178, 1191, 1222, 1236, 1255, 1257, 1279, 1289, 1307, 1310, 1328, 1331, 1340, 1345, 1370, 1386, 1398, 1406, 1414, 1470, 1472, 1485, 1489, 1495, 1497, 1500, 1519, 1625, 1744, 1765, 3022, 3036, 3038, 3041, 3046, 3049, 3061, 3064, 3072, 3090, 3094, 3106, 3113, 3117, 3124, 3135, 3164, 3527, 3680
Zero-point energy: 189.0 kcal/mol
Entropy at 298.15 K (vibrations below 60 cm^-1 counted as 60): 528.3 J/(mol K)
Rotational constants (GHz): 0.809, 0.343, 0.314